Conformers of N[C@@]1(CO)C[C@H]([C@@H](F)N2CCC2)[C@@H](Cl)O1, computed (gas phase, atoms numbered as in the SMILES, hydrogens last, ±0.1 kcal/mol)

conformer  shape                                                                                                                      ΔE (kcal/mol)
1          H16-N1-C2-C3 55°; N1-C2-C3-O4 167°; C2-C3-O4-H20 28°; C5-C6-C7-F8 168°; C6-C7-N9-C10 -81°; hydrogen bond O4-H···N9 1.85 Å  0.00
2          H16-N1-C2-C3 171°; N1-C2-C3-O4 -61°; C2-C3-O4-H20 -59°; C5-C6-C7-F8 57°; C6-C7-N9-C10 -176°                                0.05
3          H16-N1-C2-C3 65°; N1-C2-C3-O4 -49°; C2-C3-O4-H20 81°; C5-C6-C7-F8 58°; C6-C7-N9-C10 -65°                                   2.74
4          H16-N1-C2-C3 -171°; N1-C2-C3-O4 61°; C2-C3-O4-H20 -47°; C5-C6-C7-F8 -58°; C6-C7-N9-C10 178°                                2.87
5          H16-N1-C2-C3 -51°; N1-C2-C3-O4 59°; C2-C3-O4-H20 -177°; C5-C6-C7-F8 58°; C6-C7-N9-C10 -64°                                 5.57